Deprotonation enthalpies, computed (isolated molecules, 298.15 K, ±0.019 eV)

C#CCN=CCCC

ion formed: atom | deprotonation enthalpy (eV)
- [C-]#CCN=CCCC: C | 16.152

NCCC(=O)CBr

- NC[CH-]C(=O)CBr: C | 15.287
- NCCC(=O)[CH-]Br: C | 15.344
- [NH-]CCC(=O)CBr: N | 16.453

CC(=O)OCBr

- [CH2-]C(=O)OCBr: C | 15.441